**Electron affinities of radicals, computed (isolated molecules, 298.15 K, ±1.8 kJ/mol)**

radical	anion	electron affinity (kJ/mol)
[NH]C(=O)CC=CO	[NH-]C(=O)CC=CO	339
NC(=O)[CH]C=CO	NC(=O)[CH-]C=CO	109
NC(=O)CC=C[O]	NC(=O)CC=C[O-]	237
[NH]C=CCC(F)(F)F	[NH-]C=CCC(F)(F)F	152
[NH]C=CCC1CC1	[NH-]C=CCC1CC1	119